Tautomers (calculated, gas phase, 298.15 K, ±1.2 to 3 kJ/mol):

{"tautomer_a": "N#CCCCC=C(O)N=[N+]=[N-]", "tautomer_b": "N#CCCCCC(=O)N=[N+]=[N-]", "delta_h_a_to_b_kj_per_mol": -75.0, "delta_g_a_to_b_kj_per_mol": -77.4, "b_at_equilibrium": ">99"}
{"tautomer_a": "O=CCC(O)=Nc1cccc([N+](=O)[O-])c1", "tautomer_b": "O=CCC(=O)Nc1cccc([N+](=O)[O-])c1", "delta_h_a_to_b_kj_per_mol": -50.9, "delta_g_a_to_b_kj_per_mol": -51.0, "b_at_equilibrium": ">99"}
{"tautomer_a": "O=CC=C(O)Nc1cccc([N+](=O)[O-])c1", "tautomer_b": "O=CCC(=O)Nc1cccc([N+](=O)[O-])c1", "delta_h_a_to_b_kj_per_mol": -19.4, "delta_g_a_to_b_kj_per_mol": -23.5, "b_at_equilibrium": ">99"}
{"tautomer_a": "O=[N+]([O-])c1cccc(N=C(O)C=CO)c1", "tautomer_b": "O=CCC(=O)Nc1cccc([N+](=O)[O-])c1", "delta_h_a_to_b_kj_per_mol": -41.6, "delta_g_a_to_b_kj_per_mol": -45.6, "b_at_equilibrium": ">99"}
{"tautomer_a": "O=C(C=CO)Nc1cccc([N+](=O)[O-])c1", "tautomer_b": "O=CCC(=O)Nc1cccc([N+](=O)[O-])c1", "delta_h_a_to_b_kj_per_mol": 7.4, "delta_g_a_to_b_kj_per_mol": 3.5, "b_at_equilibrium": 19}
{"tautomer_a": "COc1ccc(C(CC=C(O)O)(OC)OC)cc1", "tautomer_b": "COc1ccc(C(CCC(=O)O)(OC)OC)cc1", "delta_h_a_to_b_kj_per_mol": -93.1, "delta_g_a_to_b_kj_per_mol": -96.1, "b_at_equilibrium": ">99"}
{"tautomer_a": "C=C(O)c1cnc([N+](=O)[O-])nc1", "tautomer_b": "CC(=O)c1cnc([N+](=O)[O-])nc1", "delta_h_a_to_b_kj_per_mol": -39.1, "delta_g_a_to_b_kj_per_mol": -40.4, "b_at_equilibrium": ">99"}
{"tautomer_a": "NC1=CC(C(=O)O)CCC1O", "tautomer_b": "NC1CC(C(=O)O)CCC1=O", "delta_h_a_to_b_kj_per_mol": -36.6, "delta_g_a_to_b_kj_per_mol": -38.0, "b_at_equilibrium": ">99"}
{"tautomer_a": "NC1=CC(=C(O)O)CCC1O", "tautomer_b": "NC1CC(C(=O)O)CCC1=O", "delta_h_a_to_b_kj_per_mol": -122.2, "delta_g_a_to_b_kj_per_mol": -121.3, "b_at_equilibrium": ">99"}
{"tautomer_a": "NC1CC(=C(O)O)CC=C1O", "tautomer_b": "NC1CC(C(=O)O)CCC1=O", "delta_h_a_to_b_kj_per_mol": -136.1, "delta_g_a_to_b_kj_per_mol": -135.9, "b_at_equilibrium": ">99"}
{"tautomer_a": "NC1=C(O)CCC(C(=O)O)C1", "tautomer_b": "NC1CC(C(=O)O)CCC1=O", "delta_h_a_to_b_kj_per_mol": -21.0, "delta_g_a_to_b_kj_per_mol": -21.7, "b_at_equilibrium": ">99"}
{"tautomer_a": "C=NC=C(C)O", "tautomer_b": "C=NCC(C)=O", "delta_h_a_to_b_kj_per_mol": -2.7, "delta_g_a_to_b_kj_per_mol": -7.1, "b_at_equilibrium": 95}
{"tautomer_a": "C=NCC(=C)O", "tautomer_b": "C=NCC(C)=O", "delta_h_a_to_b_kj_per_mol": -42.4, "delta_g_a_to_b_kj_per_mol": -46.2, "b_at_equilibrium": ">99"}
{"tautomer_a": "C=C(O)C(C)(C)CCl", "tautomer_b": "CC(=O)C(C)(C)CCl", "delta_h_a_to_b_kj_per_mol": -45.8, "delta_g_a_to_b_kj_per_mol": -48.2, "b_at_equilibrium": ">99"}
{"tautomer_a": "CC(=O)N=c1ncc(C(=O)O)c[nH]1", "tautomer_b": "CC(=O)Nc1ncc(C(=O)O)cn1", "delta_h_a_to_b_kj_per_mol": -45.9, "delta_g_a_to_b_kj_per_mol": -46.4, "b_at_equilibrium": ">99"}
{"tautomer_a": "CC(=O)N=C1N=CC(=C(O)O)C=N1", "tautomer_b": "CC(=O)Nc1ncc(C(=O)O)cn1", "delta_h_a_to_b_kj_per_mol": -208.0, "delta_g_a_to_b_kj_per_mol": -205.0, "b_at_equilibrium": ">99"}
{"tautomer_a": "C=C(O)N=C1N=CC(C(=O)O)C=N1", "tautomer_b": "CC(=O)Nc1ncc(C(=O)O)cn1", "delta_h_a_to_b_kj_per_mol": -228.4, "delta_g_a_to_b_kj_per_mol": -230.2, "b_at_equilibrium": ">99"}
{"tautomer_a": "CC(O)=Nc1ncc(C(=O)O)cn1", "tautomer_b": "CC(=O)Nc1ncc(C(=O)O)cn1", "delta_h_a_to_b_kj_per_mol": -34.9, "delta_g_a_to_b_kj_per_mol": -35.5, "b_at_equilibrium": ">99"}
{"tautomer_a": "C=C(O)c1ccc2ccc(OC)nc2c1", "tautomer_b": "COc1ccc2ccc(C(C)=O)cc2n1", "delta_h_a_to_b_kj_per_mol": -52.2, "delta_g_a_to_b_kj_per_mol": -53.8, "b_at_equilibrium": ">99"}
{"tautomer_a": "CC(C=C(O)O)OC(=O)CS", "tautomer_b": "CC(CC(=O)O)OC(=O)CS", "delta_h_a_to_b_kj_per_mol": -76.2, "delta_g_a_to_b_kj_per_mol": -80.5, "b_at_equilibrium": ">99"}
{"tautomer_a": "CC(CC(=O)O)OC(O)C=S", "tautomer_b": "CC(CC(=O)O)OC(=O)CS", "delta_h_a_to_b_kj_per_mol": -112.1, "delta_g_a_to_b_kj_per_mol": -113.4, "b_at_equilibrium": ">99"}
{"tautomer_a": "CC(C=C(O)O)OC(O)=CS", "tautomer_b": "CC(CC(=O)O)OC(=O)CS", "delta_h_a_to_b_kj_per_mol": -185.5, "delta_g_a_to_b_kj_per_mol": -188.0, "b_at_equilibrium": ">99"}
{"tautomer_a": "CC(CC(=O)O)OC(O)=CS", "tautomer_b": "CC(CC(=O)O)OC(=O)CS", "delta_h_a_to_b_kj_per_mol": -93.6, "delta_g_a_to_b_kj_per_mol": -96.3, "b_at_equilibrium": ">99"}
{"tautomer_a": "CN(C)c1nc(=N)cc(S(C)(=O)=O)[nH]1", "tautomer_b": "CN(C)c1nc(N)cc(S(C)(=O)=O)n1", "delta_h_a_to_b_kj_per_mol": -87.2, "delta_g_a_to_b_kj_per_mol": -88.8, "b_at_equilibrium": ">99"}
{"tautomer_a": "CN(C)c1nc(S(C)(=O)=O)cc(=N)[nH]1", "tautomer_b": "CN(C)c1nc(N)cc(S(C)(=O)=O)n1", "delta_h_a_to_b_kj_per_mol": -61.4, "delta_g_a_to_b_kj_per_mol": -62.7, "b_at_equilibrium": ">99"}